Bonds broken and formed, calculated (gas phase, 298.15 K, bond dissociation enthalpies in kJ/mol, machine-learned potential, ±3 kJ/mol):

N#CCNc1cccc(-c2ccccc2)c1 + ClCl → Clc1ccccc1 + N#CCNc1cccc(Cl)c1: ΔH -72.5 kJ/mol
  broken: C-C in N#CCNc1cccc(-c2ccccc2)c1 496.1, Cl-Cl in ClCl 242.0
  formed: C-Cl in Clc1ccccc1 405.4, C-Cl in N#CCNc1cccc(Cl)c1 405.2